# Calculated weakest bonds of unstable molecules (isolated molecules, 298.15 K, ±2 kJ/mol)

molecule: weakest bond, bond dissociation enthalpy (kJ/mol)
O=[N+]([O-])Oc1cccc(CCl)c1: N-O, 73.8
C#CC(C)O[N+](=O)[O-]: N-O, 175.6
CC(C)(C)Cc1cccc(O[N+](=O)[O-])c1: N-O, 75.4
COCC(=O)OO: O-O, 191.7
COOc1ncccc1C(N)=O: O-O, 81.0
COC(C)O[N+](=O)[O-]: N-O, 161.5
COOC(=O)Cc1ccccc1: O-O, 154.1